# Enthalpies of homolysis, computed (isolated molecules, 298.15 K, machine-learned potential, ±0.019 eV)

## O=CC=CC=O

| bond | radicals formed | enthalpy of homolysis (eV) |
| --- | --- | --- |
| C-H | O=[C]C=CC=O + [H] (hydrogen atom) | 3.959 |
| C-C | [CH]=O (formyl radical) + [CH]=CC=O | 4.153 |
| C-H | O=C[C]=CC=O + [H] (hydrogen atom) | 4.917 |

## BrCC=CC1CC1

| bond | radicals formed | enthalpy of homolysis (eV) |
| --- | --- | --- |
| C-Br | [Br] (bromine atom) + [CH2]C=CC1CC1 | 2.372 |
| C-H | Br[CH]C=CC1CC1 + [H] (hydrogen atom) | 3.686 |
| C-H | BrCC=C[C]1CC1 + [H] (hydrogen atom) | 4.058 |
| C-C | [CH2]Br + [CH]=CC1CC1 | 4.367 |
| C-H | BrCC=[C]C1CC1 + [H] (hydrogen atom) | 4.644 |
| C-H | BrC[C]=CC1CC1 + [H] (hydrogen atom) | 4.669 |
| C-H | BrCC=CC1[CH]C1 + [H] (hydrogen atom) | 4.708 |
| C-C | [CH]=CCBr + [CH]1CC1 | 4.822 |

## BrCC=CC1CCC1

| bond | radicals formed | enthalpy of homolysis (eV) |
| --- | --- | --- |
| C-Br | [Br] (bromine atom) + [CH2]C=CC1CCC1 | 2.439 |
| C-H | BrCC=C[C]1CCC1 + [H] (hydrogen atom) | 3.621 |
| C-H | Br[CH]C=CC1CCC1 + [H] (hydrogen atom) | 3.696 |
| C-H | BrCC=CC1C[CH]C1 + [H] (hydrogen atom) | 4.351 |
| C-H | BrCC=CC1[CH]CC1 + [H] (hydrogen atom) | 4.364 |
| C-C | [CH2]Br + [CH]=CC1CCC1 | 4.401 |
| C-C | [CH]=CCBr + [CH]1CCC1 | 4.482 |
| C-H | BrC[C]=CC1CCC1 + [H] (hydrogen atom) | 4.661 |
| C-H | BrCC=[C]C1CCC1 + [H] (hydrogen atom) | 4.685 |

## C#CC=CCBr

| bond | radicals formed | enthalpy of homolysis (eV) |
| --- | --- | --- |
| C-Br | C#CC=C[CH2] + [Br] (bromine atom) | 2.260 |
| C-H | C#CC=C[CH]Br + [H] (hydrogen atom) | 3.557 |
| C-H | C#C[C]=CCBr + [H] (hydrogen atom) | 4.449 |
| C-C | [CH]=CC#C + [CH2]Br | 4.479 |
| C-H | C#CC=[C]CBr + [H] (hydrogen atom) | 4.745 |
| C-H | [C]#CC=CCBr + [H] (hydrogen atom) | 5.691 |
| C-C | [C]#C + [CH]=CCBr | 6.031 |